Calculated positions (Å) and forces (eV/Å, ±0.009), distorted molecules. Atoms in the order of the SMILES, hydrogens last

# CP(C)CC(=O)OC(=O)CCN

Energy above the relaxed shape: 0.17 eV

atom  x (Å)  y (Å)  z (Å)  Fx (eV/Å)  Fy (eV/Å)  Fz (eV/Å)
C1    -2.49  2.46   1.51   0.00       0.00       -0.01
P2    -1.65  1.30   2.66   0.02       -0.01      0.01
C3    -2.30  -0.29  2.03   -0.01      -0.01      -0.02
C4    0.08   1.30   1.94   -0.02      -0.01      -0.01
C5    0.12   0.85   0.52   0.01       0.01       -0.02
O6    -0.12  1.51   -0.45  0.00       0.00       0.01
O7    0.40   -0.50  0.46   -0.01      -0.01      0.00
C8    0.62   -1.15  -0.75  0.02       0.03       0.01
O9    0.22   -2.27  -0.84  0.00       -0.02      -0.01
C10   1.45   -0.44  -1.78  -0.01      0.00       0.01
C11   2.06   -1.42  -2.76  0.10       0.09       -0.04
N12   2.95   -2.35  -2.07  2.32       2.97       -2.23
H13   -2.33  2.21   0.46   0.00       -0.01      0.01
H14   -3.55  2.43   1.73   -0.01      0.00       0.00
H15   -2.13  3.47   1.69   0.00       0.00       0.00
H16   -3.33  -0.39  2.37   0.00       0.00       0.00
H17   -2.29  -0.36  0.94   0.00       0.00       0.01
H18   -1.73  -1.12  2.44   -0.01      0.01       0.00
H19   0.43   2.33   1.99   0.01       0.02       0.00
H20   0.70   0.67   2.56   0.01       -0.01      0.01
H21   0.81   0.28   -2.28  0.00       0.00       0.00
H22   2.24   0.12   -1.27  -0.01      -0.01      -0.01
H23   2.64   -0.85  -3.48  -0.03      -0.01      0.01
H24   1.25   -1.92  -3.31  0.00       -0.02      0.01
H25   3.53   -2.84  -2.74  0.06       0.08       -0.03
H26   2.45   -2.99  -1.63  -2.44      -3.11      2.28

# O=C/C=C\F

Energy above the relaxed shape: 0.06 eV

atom  x (Å)  y (Å)  z (Å)  Fx (eV/Å)  Fy (eV/Å)  Fz (eV/Å)
O1    -0.79  1.66   -1.45  -0.37      -0.07      -0.02
C2    -0.10  0.78   -0.97  1.25       0.52       -0.35
C3    -0.43  0.10   0.27   -1.08      -0.44      0.91
C4    0.31   -0.87  0.83   -0.75      0.20       0.29
F5    1.46   -1.25  0.31   0.29       -0.26      0.03
H6    0.88   0.54   -1.43  -0.40      -0.17      0.09
H7    -1.38  0.36   0.75   0.66       -0.20      -0.28
H8    0.01   -1.43  1.74   0.40       0.42       -0.66

# O=C(O)CC(=O)O[N+](=O)[O-]

Energy above the relaxed shape: 7.12 eV

atom  x (Å)  y (Å)  z (Å)  Fx (eV/Å)  Fy (eV/Å)  Fz (eV/Å)
O1    0.14   0.34   1.88   4.29       1.18       1.16
C2    -0.82  0.04   1.36   -7.34      -0.40      1.92
O3    -2.09  -0.09  2.27   0.67       -4.19      -9.73
C4    -1.05  -0.40  -0.09  7.50       -14.12     17.61
C5    0.23   -0.63  -0.49  14.01      -0.38      -6.58
O6    1.25   -1.38  -0.75  -7.01      1.84       2.68
O7    0.80   0.84   -1.06  -5.85      -1.14      -0.06
N8    1.99   0.87   -1.76  -4.90      -3.31      -4.20
O9    2.72   1.19   -0.96  7.89       2.25       2.29
O10   2.00   0.54   -2.98  0.36       1.18       3.47
H11   -1.98  0.36   2.99   1.63       4.08       6.19
H12   -1.29  -1.58  0.07   -0.80      2.71       -0.53
H13   -1.43  0.01   -0.71  -10.43     10.30      -14.22

# C=CN[C@@H](Br)C(=O)O

Energy above the relaxed shape: 0.52 eV

atom  x (Å)  y (Å)  z (Å)  Fx (eV/Å)  Fy (eV/Å)  Fz (eV/Å)
C1    -1.95  0.72   -1.29  0.70       -0.63      1.92
C2    -1.80  0.44   0.06   0.12       0.67       -3.81
N3    -0.63  0.02   0.61   1.43       -0.05      1.73
C4    0.59   -0.10  -0.13  -0.52      -0.33      2.04
Br5   1.40   1.65   -0.66  -0.05      -0.10      -0.11
C6    1.64   -0.72  0.86   0.05       -0.36      -7.88
O7    1.60   -0.67  2.00   -0.01      0.21       5.44
O8    2.62   -1.35  0.08   -1.18      0.86       1.26
H9    -1.10  0.66   -1.99  -0.92      0.16       0.53
H10   -2.95  0.95   -1.63  0.15       0.06       -0.24
H11   -2.65  0.51   0.69   -0.43      -0.01      0.72
H12   -0.49  0.18   1.63   -0.11      -0.26      -1.62
H13   0.46   -0.69  -1.03  0.16       0.17       -0.06
H14   3.25   -1.62  0.74   0.60       -0.38      0.07